# Calculated bonds broken and formed (isolated molecules, 298.15 K, bond dissociation enthalpies in kJ/mol, from a machine-learned potential, ±2 kJ/mol)

C=CCC(=O)Nc1cccc(Br)c1 + water, O → vinyl alcohol, C=CO + CC(=O)Nc1cccc(Br)c1
Broken: C-C in C=CCC(=O)Nc1cccc(Br)c1 407, O-H in water, O 496
Formed: C-O in vinyl alcohol, C=CO 459, C-H in CC(=O)Nc1cccc(Br)c1 410
ΔH = 903 - 869 = 34 kJ/mol